Computed positions (Å), displacements from the relaxed shape (Å), forces (kJ/mol/Å, ±0.9) and work on the way back, half of force times distance (kJ/mol), distorted molecules. Atoms in the order of the SMILES, hydrogens last

## C=C[C@H](OC/C=C\C(C)=O)c1ccc(N)cc1

atom x y z dx dy dz Fx Fy Fz work
C1 -1.199 2.290 3.231 -0.046 -0.013 0.016 160.0 98.3 -228.8 6.1
C2 -1.535 1.117 2.699 -0.008 -0.012 -0.013 -15.3 49.6 73.8 0.7
C3 -1.260 0.611 1.332 -0.038 -0.030 0.007 227.1 53.9 54.7 4.9
O4 -0.836 -0.727 1.486 -0.008 -0.007 0.018 8.2 -35.7 -65.6 0.5
C5 -0.765 -1.391 0.208 0.025 0.005 -0.015 -164.2 -90.0 132.8 3.3
C6 -0.370 -2.811 0.537 0.009 -0.008 0.037 -16.4 2.4 -221.2 4.2
C7 -0.265 -3.791 -0.401 -0.026 -0.006 -0.002 29.7 -5.5 104.5 0.5
C8 -0.518 -3.595 -1.853 -0.030 0.009 -0.008 144.1 -392.7 113.2 4.4
C9 -0.260 -4.820 -2.759 -0.004 -0.011 -0.039 53.9 8.4 236.7 4.8
O10 -0.853 -2.569 -2.293 0.008 -0.029 0.012 -132.8 380.2 -165.4 7.0
C11 -0.214 1.432 0.595 -0.027 -0.024 0.001 61.8 17.2 -4.8 1.0
C12 -0.561 2.279 -0.456 -0.025 -0.007 0.008 -20.6 -50.3 -0.5 -0.4
C13 0.399 3.010 -1.123 -0.020 -0.040 0.003 42.6 93.7 -105.8 2.5
C14 1.751 2.952 -0.766 -0.006 -0.036 -0.025 24.4 13.1 68.3 1.2
N15 2.728 3.683 -1.420 -0.008 -0.014 0.024 -63.5 14.8 -109.6 1.2
C16 2.135 2.149 0.308 0.020 0.004 -0.008 -86.6 -88.0 40.0 1.2
C17 1.152 1.380 0.949 -0.002 -0.015 -0.024 -2.1 2.8 50.9 0.6
H18 -1.423 2.598 4.213 0.019 0.007 -0.002 -40.0 4.2 91.9 0.5
H19 -0.578 3.018 2.615 -0.021 0.018 -0.027 -88.3 -92.6 84.5 1.0
H20 -2.094 0.454 3.315 0.028 0.010 0.009 -42.6 -62.1 30.3 0.8
H21 -2.139 0.641 0.770 0.016 -0.027 0.030 -166.0 -3.3 -102.1 2.8
H22 -0.099 -0.911 -0.467 -0.010 0.005 0.001 65.5 41.6 -49.7 0.2
H23 -1.787 -1.388 -0.256 -0.015 -0.023 0.006 75.7 7.1 21.6 0.6
H24 -0.168 -2.991 1.562 0.006 0.022 0.018 18.5 -25.3 72.1 -0.4
H25 0.076 -4.785 -0.090 0.001 -0.018 -0.024 -22.6 33.2 -7.0 0.2
H26 0.781 -5.141 -2.607 0.005 0.003 0.016 -26.1 10.0 -20.0 0.2
H27 -0.884 -5.640 -2.422 0.011 -0.009 -0.025 -15.4 -18.5 -0.1 0.0
H28 -0.460 -4.583 -3.752 0.010 -0.022 0.003 -24.1 39.7 -157.4 0.8
H29 -1.585 2.316 -0.815 -0.015 -0.022 -0.031 3.6 6.4 16.8 0.4
H30 0.124 3.668 -1.975 -0.006 -0.013 -0.019 10.0 -54.2 66.2 0.3
H31 2.407 4.497 -1.903 0.014 -0.022 0.009 -22.3 15.0 -22.8 0.4
H32 3.556 3.893 -0.932 -0.006 -0.009 -0.025 74.4 -7.2 71.8 1.1
H33 3.167 2.064 0.654 0.012 -0.013 0.040 -27.5 17.7 -26.9 0.8
H34 1.461 0.761 1.802 0.018 0.016 0.013 -22.9 16.6 -42.5 0.3

Sum of the work: 53.7 kJ/mol. Energy above the relaxed shape: 52.8 kJ/mol

## O=C[C@H](S)c1ccccc1

atom x y z dx dy dz Fx Fy Fz work
O1 2.922 -1.899 0.522 -0.010 -0.009 -0.006 -102.2 78.5 37.3 0.0
C2 1.952 -1.247 0.882 -0.012 0.017 0.001 63.5 -144.9 24.4 1.6
C3 1.602 0.099 0.347 -0.010 -0.002 0.014 31.6 73.0 -12.4 0.3
S4 1.923 1.307 1.709 0.011 0.003 0.036 -76.8 -6.6 -37.2 1.1
C5 0.158 0.177 -0.041 -0.011 0.008 0.051 112.4 -12.2 -415.2 11.3
C6 -0.134 0.216 -1.496 0.005 -0.028 -0.047 -7.3 24.1 386.6 9.4
C7 -1.459 0.261 -1.852 0.004 -0.001 0.019 189.0 -3.8 -306.4 2.5
C8 -2.461 0.204 -0.991 0.031 0.002 -0.052 -310.3 -9.5 407.8 15.4
C9 -2.203 0.156 0.411 -0.011 0.032 -0.005 98.0 -33.7 -134.2 0.7
C10 -0.861 0.112 0.835 0.007 0.004 -0.005 -175.9 24.6 156.1 1.0
H11 1.241 -1.643 1.662 -0.034 0.001 0.006 45.6 23.8 -42.6 0.9
H12 2.248 0.326 -0.516 -0.021 0.007 -0.011 -24.0 -6.2 42.8 0.0
H13 3.188 0.996 1.835 -0.012 0.010 -0.017 81.5 -15.9 12.8 0.7
H14 0.658 0.291 -2.189 -0.003 0.000 -0.013 62.3 -3.2 -60.6 -0.3
H15 -1.699 0.316 -2.902 -0.010 -0.010 0.024 3.2 1.3 -20.3 0.3
H16 -3.518 0.201 -1.295 0.004 -0.018 -0.030 65.0 6.1 -7.6 -0.2
H17 -2.965 0.079 1.158 0.022 -0.002 0.012 -44.7 8.5 1.5 0.5
H18 -0.644 0.089 1.908 -0.003 0.026 0.011 -10.8 -3.8 -32.8 0.2

Sum of the work: 45.4 kJ/mol. Energy above the relaxed shape: 45.8 kJ/mol

## C/N=C(\Cc1ccc(C#N)cc1)c1ccco1

atom x y z dx dy dz Fx Fy Fz work
C1 0.063 3.246 -1.251 -0.025 0.020 0.007 410.1 64.5 -396.0 5.9
N2 0.709 1.904 -1.665 -0.037 -0.099 0.017 799.8 1664.6 -204.4 98.9
C3 0.202 0.924 -1.568 0.016 0.049 -0.094 -668.8 -1492.8 190.0 50.9
C4 -1.133 0.707 -0.932 0.016 0.078 -0.125 -162.2 -92.5 256.6 20.9
C5 -0.998 0.198 0.680 0.001 0.082 0.074 -48.3 50.1 -622.1 21.0
C6 -1.804 -0.917 0.913 0.057 -0.051 -0.180 -156.3 -8.3 625.0 60.5
C7 -1.806 -1.252 2.352 -0.056 0.078 -0.043 314.0 27.0 -210.5 3.2
C8 -0.641 -0.734 3.152 0.120 0.076 -0.080 -1229.4 -1315.0 653.0 149.9
C9 -0.660 -1.347 4.605 -0.022 -0.057 0.028 113.1 756.9 -2238.0 54.1
N10 -0.691 -1.631 5.598 -0.154 0.048 -0.065 -65.9 -599.3 1980.7 73.7
C11 0.064 0.118 2.753 -0.046 -0.051 -0.003 952.8 1100.9 -364.7 49.4
C12 -0.045 0.703 1.483 -0.034 0.079 0.032 -217.0 -282.3 149.4 5.1
C13 0.970 -0.421 -1.933 0.050 -0.103 -0.038 -888.6 799.6 399.8 71.0
C14 2.115 -0.517 -2.331 -0.050 -0.015 0.085 1149.9 109.7 -413.1 47.1
C15 2.323 -1.910 -2.599 0.006 -0.002 -0.001 -97.9 -90.6 64.1 0.2
C16 1.126 -2.450 -2.189 -0.032 0.022 -0.016 54.5 -84.4 -27.8 1.6
O17 0.255 -1.458 -1.734 -0.038 0.064 0.007 -8.3 -437.8 -79.1 14.1
H18 0.898 4.095 -1.095 0.052 0.099 0.038 -180.0 -212.5 -44.7 16.0
H19 -0.373 3.012 -0.402 0.094 -0.121 -0.080 -227.7 -26.8 402.9 25.2
H20 -0.648 3.576 -2.027 -0.049 0.011 0.008 35.9 -19.6 39.6 0.8
H21 -1.830 1.572 -0.888 -0.096 0.024 -0.083 83.8 -20.7 -25.6 3.2
H22 -1.716 -0.071 -1.437 -0.013 0.035 -0.047 30.1 -1.5 16.8 0.6
H23 -2.748 -1.253 0.479 -0.129 0.025 0.038 81.2 25.4 -98.7 6.8
H24 -2.343 -2.083 2.771 0.075 0.012 0.006 -45.8 2.1 0.0 1.7
H25 0.820 0.561 3.377 -0.058 -0.001 -0.028 38.1 -10.2 21.2 1.4
H26 0.715 1.294 1.245 0.033 -0.075 0.164 240.9 278.3 -151.1 18.9
H27 2.924 0.350 -2.507 0.055 0.070 0.126 -231.6 -204.8 44.9 10.7
H28 3.196 -2.449 -2.975 0.023 -0.017 0.012 -51.6 32.2 20.0 0.7
H29 0.780 -3.461 -2.177 -0.029 0.025 -0.062 -24.8 -12.1 12.0 0.2

Sum of the work: 813.8 kJ/mol. Energy above the relaxed shape: 766.4 kJ/mol

## O=[N+]([O-])[C@H](O)COP(=O)(O)O

atom x y z dx dy dz Fx Fy Fz work
O1 -1.757 1.029 -0.326 0.133 -0.065 -0.009 -262.0 -93.8 148.8 15.0
N2 -0.902 1.415 -1.030 0.060 -0.058 -0.014 219.7 597.2 -16.7 10.6
O3 -0.639 2.738 -1.138 0.039 0.108 0.115 -35.7 -478.8 -37.8 28.7
C4 0.058 0.331 -1.518 0.080 -0.068 0.086 -37.9 374.7 -394.9 31.2
O5 -0.745 -0.729 -1.766 -0.062 0.033 0.063 121.1 1037.7 -1528.5 34.8
C6 1.170 0.376 -0.481 0.010 0.035 0.153 393.8 -163.8 -679.5 52.9
O7 0.713 0.324 0.725 -0.043 -0.084 -0.010 133.0 409.5 211.0 21.1
P8 0.079 -0.816 1.422 0.035 -0.014 -0.042 -46.2 498.6 981.7 24.9
O9 -0.193 -1.846 0.607 0.040 0.072 0.052 -224.1 -841.4 -657.7 51.9
O10 -1.070 -0.103 2.235 0.078 0.021 0.032 -288.2 141.9 -269.2 14.1
O11 0.972 -1.160 2.684 0.008 0.017 0.006 78.4 -189.7 -54.6 1.5
H12 0.380 0.853 -2.544 0.085 0.019 0.005 -17.3 -156.2 210.1 1.7
H13 -0.745 -1.167 -1.131 -0.077 0.147 -0.109 -43.0 -1150.5 1564.2 168.2
H14 1.873 1.337 -0.789 0.077 0.129 -0.004 -179.1 -240.3 131.4 22.7
H15 1.727 -0.672 -0.844 0.010 -0.099 -0.009 -58.0 249.8 117.7 13.2
H16 -1.800 0.349 1.555 -0.091 -0.023 -0.034 280.7 -164.7 246.7 15.1
H17 1.235 -2.125 2.614 -0.029 -0.037 -0.005 -35.3 169.9 27.2 2.7

Sum of the work: 510.2 kJ/mol. Energy above the relaxed shape: 465.5 kJ/mol

## C#CC[C@H](C=O)/C=C\[C@@H]1CO1

atom x y z dx dy dz Fx Fy Fz work
C1 0.744 2.019 2.057 0.012 -0.029 -0.120 -442.1 729.8 366.5 35.2
C2 1.270 1.056 1.725 -0.024 -0.015 -0.028 314.2 -787.6 -292.9 -6.2
C3 1.891 -0.273 1.172 -0.022 -0.139 -0.036 261.1 630.3 34.0 47.3
C4 1.026 -0.965 0.233 0.086 -0.087 -0.055 -443.8 195.1 205.1 33.2
C5 1.449 -2.308 -0.006 -0.040 -0.077 0.103 348.9 -121.7 -208.9 13.1
O6 2.628 -2.623 0.227 0.039 0.007 0.044 -205.5 -30.1 9.1 3.9
C7 0.686 -0.093 -0.939 0.041 0.009 0.027 -185.5 116.6 -320.2 7.6
C8 -0.539 0.504 -1.332 -0.021 0.043 -0.031 241.9 -205.9 167.8 9.6
C9 -1.772 0.460 -0.407 -0.016 0.008 0.097 408.8 -461.6 -229.5 16.2
C10 -3.100 0.531 -1.197 -0.038 0.091 -0.026 -191.3 -530.7 -52.3 19.8
O11 -2.400 1.526 -0.718 0.147 -0.119 -0.106 -323.1 873.4 199.9 86.3
H12 0.175 2.836 2.603 -0.074 -0.081 0.054 124.6 -144.5 -134.4 2.4
H13 2.794 0.312 0.627 -0.021 0.187 -0.025 -125.9 -216.0 101.3 20.1
H14 2.208 -0.790 2.043 -0.018 0.005 0.027 52.9 -82.0 29.4 0.3
H15 0.047 -1.012 0.857 0.038 0.061 0.031 94.9 -43.0 -105.5 1.1
H16 0.842 -2.888 -0.708 0.037 -0.038 0.009 -28.1 -53.1 44.4 -0.7
H17 1.480 0.053 -1.699 -0.006 0.034 -0.058 -15.6 -15.0 71.7 2.3
H18 -0.622 1.146 -2.299 -0.036 0.132 -0.069 15.5 -127.2 194.2 15.4
H19 -1.635 0.038 0.635 0.069 -0.026 0.131 -61.0 80.7 -112.3 10.5
H20 -3.208 0.431 -2.312 -0.109 0.014 -0.059 50.8 3.0 117.3 6.2
H21 -3.928 -0.055 -0.605 -0.011 -0.076 0.049 108.5 189.6 -84.4 9.9

Sum of the work: 333.5 kJ/mol. Energy above the relaxed shape: 330.8 kJ/mol